## Calculated bonds broken and formed (isolated molecules, 298.15 K, bond dissociation enthalpies in kJ/mol, machine-learned potential, ±2 kJ/mol)

CCc1coc(OC(C)=O)n1 + Br (hydrogen bromide) → CC(=O)OBr + CCc1cocn1; broken O-C in CCc1coc(OC(C)=O)n1 442.0, Br-H in Br (hydrogen bromide) 364.7; formed O-Br in CC(=O)OBr 177.8, C-H in CCc1cocn1 495.7; ΔH 806.7 - 673.5 = 133.2 kJ/mol